Calculated electron affinities of radicals (isolated molecules, 298.15 K, ±0.5 kcal/mol)

| radical | anion | electron affinity (kcal/mol) |
| --- | --- | --- |
| O=C1[N]C(=O)C(Br)N1 | O=C1[N-]C(=O)C(Br)N1 | 102.7 |
| O=C1N[C](Br)C(=O)N1 | O=c1[nH]c(=O)[c-](Br)[nH]1 | 48.6 |
| [CH2]C(=O)OCCC(C)C(C)=O | [CH2-]C(=O)OCCC(C)C(C)=O | 45.2 |
| C[C](CCOC(C)=O)C(C)=O | CC(=O)OCC[C-](C)C(C)=O | 38.9 |
| [CH2]C(=O)C(C)CCOC(C)=O | [CH2-]C(=O)C(C)CCOC(C)=O | 49.0 |